**Heats of reaction (calculated, isolated molecules, 298.15 K, ±0.7 kcal/mol)**

reaction: heat of reaction (kcal/mol) | ΔG (kcal/mol) | log10 K
O=[N+]([O-])CC=NCCO + C (methane) -> CC=NCCO + C[N+](=O)[O-] (nitromethane): 0.3 | -2.5 | 1.8
O=[N+]([O-])CC=NCCO -> C=CN=CC[N+](=O)[O-] + O (water): 6.5 | -4.8 | 3.5
O=[N+]([O-])CC=NCCO + 3 [H][H] (hydrogen) -> NCC=NCCO + 2 O (water): -106.5 | -103.3 | 75.8
O=[N+]([O-])CC=NCCO + ClCl (chlorine) -> O=[N+]([O-])CC=NCC(O)Cl + Cl (hydrogen chloride): -34.3 | -33.5 | 24.5
O=[N+]([O-])CC=NCCO + [H][H] (hydrogen) -> O=[N+]([O-])CCNCCO: -24.1 | -15.0 | 11.0
O=[N+]([O-])CC=NCCO + C (methane) -> C=NCCO + CC[N+](=O)[O-]: 4.3 | 2.2 | -1.6
O=[N+]([O-])CC=NCCO -> O=CCN=CC[N+](=O)[O-] + [H][H] (hydrogen): 20.4 | 11.1 | -8.2
O=[N+]([O-])CC=NCCO + ClCl (chlorine) -> O=[N+]([O-])CC=NC(Cl)CO + Cl (hydrogen chloride): -31.7 | -30.9 | 22.6
CC(C)(C)c1cccc(C(=O)OCBr)c1 + O[N+](=O)[O-] (nitric acid) -> CC(C)(C)c1cc(C(=O)OCBr)ccc1[N+](=O)[O-] + O (water): -22.6 | -21.0 | 15.4
CC(C)(C)c1cccc(C(=O)OCBr)c1 + Cl (hydrogen chloride) -> CC(C)(C)c1cccc(C(=O)OCCl)c1 + Br (hydrogen bromide): 1.5 | 1.3 | -1.0
CC(C)(C)c1cccc(C(=O)OCBr)c1 + C (methane) -> CC(C)C (isobutane) + Cc1cccc(C(=O)OCBr)c1: 3.3 | 0.1 | -0.1
CC(C)(C)c1cccc(C(=O)OCBr)c1 + ClCl (chlorine) -> CC(C)(C)c1cc(C(=O)OCBr)ccc1Cl + Cl (hydrogen chloride): -25.8 | -25.0 | 18.3
CC(C)(C)c1cccc(C(=O)OCBr)c1 + ClCl (chlorine) -> CC(C)(C)c1cccc(C(=O)OC(Cl)Br)c1 + Cl (hydrogen chloride): -25.1 | -24.4 | 17.9
CC(C)(C)c1cccc(C(=O)OCBr)c1 + O[N+](=O)[O-] (nitric acid) -> CC(C)(C)c1cc(C(=O)OCBr)cc([N+](=O)[O-])c1 + O (water): -29.9 | -28.3 | 20.7
CC(C)(C)c1cccc(C(=O)OCBr)c1 + N (ammonia) -> CC(C)(C)c1cccc(C(=O)OCN)c1 + Br (hydrogen bromide): -3.9 | -3.3 | 2.4
CC(C)(C)c1cccc(C(=O)OCBr)c1 + ClCl (chlorine) -> CC(C)(C)c1cc(Cl)cc(C(=O)OCBr)c1 + Cl (hydrogen chloride): -29.1 | -28.4 | 20.9
Fc1ccc(C2C=CC2)cc1 + O (water) -> OC1CCC1c1ccc(F)cc1: -15.9 | -4.5 | 3.3
Fc1ccc(C2C=CC2)cc1 + O (water) -> OC1CC(c2ccc(F)cc2)C1: -15.2 | -3.9 | 2.9
Fc1ccc(C2C=CC2)cc1 + ClCl (chlorine) -> Fc1ccc(C2C=CC2Cl)cc1 + Cl (hydrogen chloride): -31.1 | -30.6 | 22.4
Fc1ccc(C2C=CC2)cc1 + Br (hydrogen bromide) -> Fc1ccc(C2CC(Br)C2)cc1: -22.1 | -11.0 | 8.0
Fc1ccc(C2C=CC2)cc1 + Cl (hydrogen chloride) -> Fc1ccc(C2CCC2Cl)cc1: -20.9 | -9.9 | 7.3
Fc1ccc(C2C=CC2)cc1 + Cl (hydrogen chloride) -> Fc1ccc(C2CC(Cl)C2)cc1: -20.4 | -9.4 | 6.9
Fc1ccc(C2C=CC2)cc1 + ClCl (chlorine) -> Fc1ccc(C2(Cl)C=CC2)cc1 + Cl (hydrogen chloride): -30.4 | -29.7 | 21.7
Fc1ccc(C2C=CC2)cc1 + BrBr (bromine) -> Fc1ccc(C2CC(Br)C2Br)cc1: -35.1 | -23.5 | 17.2